## Calculated reaction enthalpies from bond strengths (gas phase, 298.15 K, bond dissociation enthalpies in kJ/mol, machine-learned potential, ±2 kJ/mol)

CCC=COCC1CO1 + OO → CCC=COCO + OC1CO1
Broken: C-C in CCC=COCC1CO1 390.7, O-O in OO 209.5
Formed: C-O in CCC=COCO 409.4, C-O in OC1CO1 441.5
ΔH = 600.2 - 850.9 = -250.7 kJ/mol

C=CCOC(C)=O + N → C=CN + COC(C)=O
Broken: C-C in C=CCOC(C)=O 415.5, N-H in N 448.6
Formed: C-N in C=CN 427.3, C-H in COC(C)=O 415.7
ΔH = 864.1 - 843.0 = 21.1 kJ/mol

CC=CC(=O)CC(=O)O + CCl → C + O=C(O)CC(=O)C=CCCl
Broken: H-C in CC=CC(=O)CC(=O)O 358.1, C-Cl in CCl 349.7
Formed: H-C in C 438.0, C-Cl in O=C(O)CC(=O)C=CCCl 276.5
ΔH = 707.8 - 714.5 = -6.7 kJ/mol